# Conformers (computed, gas phase, atoms numbered as in the SMILES, hydrogens last, machine-learned potential, ±0.4 kJ/mol)

## OB(O)C[C@H](O)[C@@H](O)Cc1ccccc1

conformer: shape | relative energy (kJ/mol)
1: H16-O1-B2-O3 -177°; O1-B2-O3-H17 2°; O1-B2-C4-C5 25°; B2-C4-C5-O6 -53°; C4-C5-O6-H21 -168°; hydrogen bond O1-H···O6 1.88 Å; hydrogen bond O6-H···O8 2.10 Å | 0.00
2: H16-O1-B2-O3 -176°; O1-B2-O3-H17 -179°; O1-B2-C4-C5 23°; B2-C4-C5-O6 -53°; C4-C5-O6-H21 -168°; hydrogen bond O1-H···O6 1.89 Å; hydrogen bond O6-H···O8 2.10 Å | 12.59
3: H16-O1-B2-O3 0°; O1-B2-O3-H17 -180°; O1-B2-C4-C5 15°; B2-C4-C5-O6 -58°; C4-C5-O6-H21 55°; hydrogen bond O6-H···O1 2.00 Å; hydrogen bond O8-H···O6 2.24 Å | 12.92

## C[C@H](CCO)CCCN

1: C1-C2-C3-C4 179°; C2-C3-C4-O5 -50°; C3-C4-O5-H18 -171°; C1-C2-C6-C7 -64°; C2-C6-C7-C8 -55° | 0.00
2: C1-C2-C3-C4 59°; C2-C3-C4-O5 61°; C3-C4-O5-H18 -62°; C1-C2-C6-C7 -178°; C2-C6-C7-C8 53° | 3.12
3: C1-C2-C3-C4 56°; C2-C3-C4-O5 58°; C3-C4-O5-H18 178°; C1-C2-C6-C7 -173°; C2-C6-C7-C8 175° | 3.69
4: C1-C2-C3-C4 61°; C2-C3-C4-O5 56°; C3-C4-O5-H18 60°; C1-C2-C6-C7 -65°; C2-C6-C7-C8 -173° | 3.70
5: C1-C2-C3-C4 175°; C2-C3-C4-O5 -56°; C3-C4-O5-H18 -62°; C1-C2-C6-C7 -56°; C2-C6-C7-C8 -59° | 4.26

## N#CCCOCS

1: C2-C3-C4-O5 -179°; C3-C4-O5-C6 -178°; C4-O5-C6-S7 70°; O5-C6-S7-H14 71° | 0.00
2: C2-C3-C4-O5 65°; C3-C4-O5-C6 -174°; C4-O5-C6-S7 -69°; O5-C6-S7-H14 -70° | 0.62
3: C2-C3-C4-O5 -65°; C3-C4-O5-C6 170°; C4-O5-C6-S7 -69°; O5-C6-S7-H14 -65° | 1.36
4: C2-C3-C4-O5 -180°; C3-C4-O5-C6 177°; C4-O5-C6-S7 70°; O5-C6-S7-H14 -89° | 2.34
5: C2-C3-C4-O5 180°; C3-C4-O5-C6 -85°; C4-O5-C6-S7 -71°; O5-C6-S7-H14 -67° | 5.73

## COC(=O)c1cccc(C(=O)CCO)c1

1: C1-O2-C3-O4 0°; O2-C3-C5-C6 1°; C8-C9-C10-O11 3°; C9-C10-C12-C13 176°; C10-C12-C13-O14 65°; hydrogen bond O14-H···O11 2.17 Å | 0.00
2: C1-O2-C3-O4 0°; O2-C3-C5-C6 -180°; C8-C9-C10-O11 -1°; C9-C10-C12-C13 -177°; C10-C12-C13-O14 -64°; hydrogen bond O14-H···O11 2.15 Å | 0.55
3: C1-O2-C3-O4 -1°; O2-C3-C5-C6 1°; C8-C9-C10-O11 177°; C9-C10-C12-C13 -177°; C10-C12-C13-O14 -64°; hydrogen bond O14-H···O11 2.16 Å | 4.02
4: C1-O2-C3-O4 0°; O2-C3-C5-C6 -2°; C8-C9-C10-O11 0°; C9-C10-C12-C13 -179°; C10-C12-C13-O14 176° | 13.21

## NC(=O)[C@H](Cl)CCCF

1: H10-N1-C2-O3 178°; N1-C2-C4-Cl5 2°; C2-C4-C6-C7 60°; C4-C6-C7-C8 -178°; C6-C7-C8-F9 -63° | 0.00
2: H10-N1-C2-O3 4°; N1-C2-C4-Cl5 16°; C2-C4-C6-C7 -168°; C4-C6-C7-C8 179°; C6-C7-C8-F9 63° | 1.67
3: H10-N1-C2-O3 173°; N1-C2-C4-Cl5 15°; C2-C4-C6-C7 -170°; C4-C6-C7-C8 179°; C6-C7-C8-F9 -61° | 1.79
4: H10-N1-C2-O3 178°; N1-C2-C4-Cl5 4°; C2-C4-C6-C7 61°; C4-C6-C7-C8 -179°; C6-C7-C8-F9 -179° | 2.43
5: H10-N1-C2-O3 -164°; N1-C2-C4-Cl5 -21°; C2-C4-C6-C7 74°; C4-C6-C7-C8 -63°; C6-C7-C8-F9 75° | 4.55

## Cc1nc(/C(=N/O)N(C)CO)c(C)c(N(C)C)n1

1: N3-C4-C5-N6 -150°; C5-N6-O7-H22 11°; C4-C5-N8-C9 -102°; C5-N8-C10-O11 -95°; N8-C10-O11-H28 56°; hydrogen bond O11-H···N3 1.87 Å | 0.00
2: N3-C4-C5-N6 121°; C5-N6-O7-H22 180°; C4-C5-N8-C9 142°; C5-N8-C10-O11 92°; N8-C10-O11-H28 -60°; hydrogen bond O11-H···N3 1.98 Å | 1.49
3: N3-C4-C5-N6 -129°; C5-N6-O7-H22 178°; C4-C5-N8-C9 26°; C5-N8-C10-O11 -104°; N8-C10-O11-H28 66°; hydrogen bond O11-H···O7 2.12 Å | 1.54